Distorted molecules: calculated positions (Å) and forces (eV/Å, ±0.009); atoms in the order of the SMILES, hydrogens last

COC[C@H]1N[C@H]1S(C)(=O)=O:

Energy above the relaxed shape: 1.71 eV

atom x y z Fx Fy Fz
C1 -1.41 0.70 -2.38 0.01 -0.06 -0.03
O2 -1.15 0.77 -0.99 0.05 -0.03 0.23
C3 -1.23 -0.51 -0.39 -0.13 -0.60 0.03
C4 -1.09 -0.34 1.10 -1.44 2.90 -0.20
N5 -0.74 -1.24 2.11 2.57 -8.39 -3.37
C6 0.21 -0.26 1.81 0.60 2.77 0.93
S7 1.77 -0.42 1.00 0.01 -0.52 0.36
C8 1.95 1.08 0.09 -0.13 0.07 0.08
O9 2.78 -0.46 2.01 0.04 0.04 -0.07
O10 1.66 -1.51 0.06 -0.06 -0.12 -0.08
H11 -2.41 0.32 -2.57 0.00 0.00 0.00
H12 -1.32 1.70 -2.77 0.00 0.00 0.02
H13 -0.68 0.04 -2.87 -0.01 0.01 0.00
H14 -2.20 -0.96 -0.60 0.00 0.00 -0.03
H15 -0.45 -1.17 -0.79 0.01 -0.03 -0.02
H16 -1.89 0.22 1.55 0.04 0.92 -0.63
H17 -0.22 -2.17 1.32 -1.93 2.30 3.19
H18 0.30 0.34 2.71 0.40 0.80 -0.41
H19 1.11 1.18 -0.59 -0.01 0.01 -0.01
H20 2.89 0.99 -0.44 0.00 -0.05 0.02
H21 1.99 1.90 0.80 -0.01 -0.02 -0.01

NCC(=O)OC(=O)COc1ccccc1:

Energy above the relaxed shape: 2.00 eV

atom x y z Fx Fy Fz
N1 1.81 3.22 -0.75 1.33 1.01 -1.65
C2 1.88 1.96 -0.16 -2.82 -2.74 2.11
C3 2.01 0.75 -1.08 -1.36 0.15 5.37
O4 1.96 0.82 -2.21 0.30 -0.25 -5.81
O5 1.98 -0.48 -0.36 0.76 1.48 0.77
C6 1.54 -1.59 -0.93 1.73 -3.04 -1.86
O7 2.17 -2.64 -0.90 -0.90 1.61 0.61
C8 0.30 -1.51 -1.77 -2.17 -1.01 4.67
O9 -0.51 -0.47 -1.25 -1.03 1.54 -0.34
C10 -1.16 -0.54 -0.01 2.94 -3.20 -2.11
C11 -0.93 -1.62 0.85 1.64 -0.53 -3.95
C12 -1.60 -1.62 1.98 0.33 -5.27 4.84
C13 -2.43 -0.67 2.39 -3.11 5.31 2.86
C14 -2.59 0.50 1.57 0.43 -2.46 -0.86
C15 -1.99 0.46 0.28 -1.46 3.72 1.18
H16 0.98 3.26 -1.35 0.97 0.18 0.03
H17 2.72 3.34 -1.29 -2.05 0.20 0.55
H18 2.61 1.86 0.59 1.33 0.21 0.99
H19 0.90 1.74 0.49 1.75 0.39 -1.46
H20 -0.28 -2.46 -1.64 0.87 0.42 -0.56
H21 0.54 -1.29 -2.74 0.42 0.61 -2.57
H22 -0.36 -2.53 0.55 -0.30 1.07 0.27
H23 -1.49 -2.53 2.71 -0.09 1.79 -1.57
H24 -2.87 -0.62 3.49 0.87 -0.47 -2.65
H25 -3.28 1.28 1.78 -0.22 0.49 0.45
H26 -2.04 1.36 -0.40 -0.17 -1.24 0.67

CC(C)(C)/C=N/C(=O)CCF:

Energy above the relaxed shape: 4.71 eV

atom x y z Fx Fy Fz
C1 -0.46 2.20 -0.24 -1.94 1.62 0.23
C2 0.43 1.37 0.65 3.15 4.87 -0.80
C3 1.86 1.35 0.08 -2.48 2.30 -5.43
C4 0.52 2.02 2.05 2.31 -2.20 0.40
C5 -0.18 0.16 0.57 -4.46 -10.95 3.60
N6 0.24 -1.10 0.37 2.69 4.91 -2.52
C7 -0.32 -2.31 0.42 -2.41 1.97 2.04
O8 -0.70 -2.57 1.60 0.41 -1.92 -2.56
C9 -0.57 -3.05 -0.97 2.99 -1.76 6.05
C10 -0.91 -2.34 -2.08 -0.25 9.62 5.67
F11 -2.07 -1.53 -1.76 0.14 -0.53 -0.16
H12 -0.59 1.73 -1.24 0.53 0.71 0.30
H13 -1.53 2.18 0.18 1.65 0.37 -0.50
H14 -0.05 3.26 -0.22 -0.78 -1.24 -0.62
H15 1.73 0.91 -1.04 0.59 0.87 2.48
H16 2.34 2.39 -0.09 -0.75 -1.83 0.86
H17 2.35 0.65 0.61 2.60 -2.14 1.88
H18 -0.41 2.02 2.48 -2.26 -0.28 1.20
H19 1.21 1.30 2.65 -1.10 1.60 -0.65
H20 0.85 3.06 2.11 0.47 -0.31 -0.64
H21 -1.21 -0.12 1.18 1.47 2.05 -1.67
H22 -1.18 -3.81 -0.64 -2.03 -1.83 0.14
H23 0.35 -3.55 -1.15 1.04 -0.51 -0.25
H24 -0.21 -1.55 -2.30 0.90 0.19 -0.05
H25 -1.12 -2.73 -2.86 -2.46 -5.58 -8.99